## Reaction energies, calculated (isolated molecules, 298.15 K, from a machine-learned potential, ±2 kJ/mol)

| reaction | reaction enthalpy (kJ/mol) |
| --- | --- |
| CC(O)C(C)O + ClCl → CC(O)C(C)(O)Cl + Cl | -155 |
| CC(O)C(C)O + C → CC + CC(O)CO | 27 |
| CC(O)C(C)O → CC(=O)C(C)O + [H][H] | 58 |
| CC(O)C(C)O → CC=C(C)O + O | 31 |
| CC(O)C(C)O → C=CC(C)O + O | 59 |
| CC(O)C(C)O + ClCl → CC(O)C(O)CCl + Cl | -121 |
| NCN1CCN(O)CC1 + ClCl → NCN1CCN(O)CC1Cl + Cl | -143 |
| NCN1CCN(O)CC1 + ClCl → NC(Cl)N1CCN(O)CC1 + Cl | -155 |
| CCC(=O)OCC#N + O → CCC(=O)OCC(N)=O | -92 |
| CCC(=O)OCC#N + ClCl → CCC(=O)OC(Cl)C#N + Cl | -103 |
| CCC(=O)OCC#N + C → CCC + N#CCOC=O | 46 |
| CCC(=O)OCC#N + C → CC + CC(=O)OCC#N | 12 |
| CCC(=O)OCC#N + O → CCC(=O)O + N#CCO | 10 |
| CCC(=O)OCC#N + ClCl → CC(Cl)C(=O)OCC#N + Cl | -107 |
| CCC1CC=CCC1 + Br → CCC1CCC(Br)CC1 | -77 |
| CCC1CC=CCC1 + ClCl → CCC1CC=CCC1Cl + Cl | -133 |
| CCC1CC=CCC1 + O → CCC1CCCC(O)C1 | -44 |
| CCC1CC=CCC1 + ClCl → CCC1CCC=CC1Cl + Cl | -132 |
| CCC1CC=CCC1 + BrBr → CCC1CCC(Br)C(Br)C1 | -131 |
| CCC1CC=CCC1 + Cl → CCC1CCC(Cl)CC1 | -69 |
| CCC1CC=CCC1 + C → CC + CC1CC=CCC1 | 9 |
| CCC1CC=CCC1 + Br → CCC1CCCC(Br)C1 | -77 |
| [C-]#[N+]CN(C)C + ClCl → [C-]#[N+]C(Cl)N(C)C + Cl | -117 |
| [C-]#[N+]CN(C)C + ClCl → [C-]#[N+]CN(C)CCl + Cl | -126 |
| [C-]#[N+]CN(C)C → CN(C)CC#N | -82 |
| N#CCCOC(F)(F)F + C → C#N + CCCOC(F)(F)F | 28 |
| N#CCCOC(F)(F)F + ClCl → N#CCC(Cl)OC(F)(F)F + Cl | -113 |
| N#CCCOC(F)(F)F + C → CCC#N + COC(F)(F)F | 10 |
| N#CCCOC(F)(F)F + O → NC(=O)CCOC(F)(F)F | -80 |
| N#CCCOC(F)(F)F + ClCl → N#CC(Cl)COC(F)(F)F + Cl | -91 |
| SC12CCC1COCN2 + ClCl → SC12CCC1(Cl)COCN2 + Cl | -137 |
| SC12CCC1COCN2 + [H][H] → SC1CCCCOCN1 | -107 |
| SC12CCC1COCN2 + [H][H] → CCC1COCNC1S | -135 |
| SC12CCC1COCN2 + ClCl → SC12NCOCC1CC2Cl + Cl | -138 |
| COCNCO → COCNC=O + [H][H] | 25 |
| COCNCO + ClCl → COCNC(O)Cl + Cl | -132 |
| COCNCO + ClCl → COC(Cl)NCO + Cl | -136 |
| [O-][O+]=CCCl + ClCl → [O-][O+]=CC(Cl)Cl + Cl | -91 |
| [O-][O+]=CCCl + O → [O-][O+]=CCO + Cl | 11 |
| [O-][O+]=CCCl + C → C=[O+][O-] + CCCl | 35 |
| [O-][O+]=CCCl + C → CC=[O+][O-] + CCl | -1 |
| C=C(C)C(C=O)CN + Br → CC(CBr)C(C=O)CN | -60 |
| C=C(C)C(C=O)CN + ClCl → C=C(C)C(C=O)C(N)Cl + Cl | -144 |
| C=C(C)C(C=O)CN + C=CC=C → CC1(C(C=O)CN)CC=CCC1 | -153 |
| C=C(C)C(C=O)CN + CN → C=C(C)C(C=NC)CN + O | -20 |
| C=C(C)C(C=O)CN + C → C=C(C)CCN + CC=O | 12 |
| C=C(C)C(C=O)CN + [H][H] → CC(C)C(C=O)CN | -118 |
| C=C(C)C(C=O)CN + Cl → CC(CCl)C(C=O)CN | -52 |
| C=C(C)C(C=O)CN + Br → CC(C)(Br)C(C=O)CN | -74 |
| CCNOC(C)=O + C → CC + CCNOC=O | 43 |
| CCNOC(C)=O + C → CC + CNOC(C)=O | 19 |
| CCNOC(C)=O + ClCl → CCNOC(=O)CCl + Cl | -94 |
| CCNOC(C)=O + ClCl → CC(=O)ONCCCl + Cl | -116 |
| O=C1C(O)CCC1CO → C=C1CCC(O)C1=O + O | 32 |
| O=C1C(O)CCC1CO + ClCl → O=C1C(O)CCC1(Cl)CO + Cl | -120 |
| O=C1C(O)CCC1CO + CN → CN=C1C(O)CCC1CO + O | -5 |
| O=C1C(O)CCC1CO + [H][H] → OCC1CCC(O)C1O | -62 |
| O=C1C(O)CCC1CO → O=C1CCC(CO)C1=O + [H][H] | 93 |
| O=C1C(O)CCC1CO → O=CC1CCC(O)C1=O + [H][H] | 79 |
| O=C1C(O)CCC1CO + O → OCC1CCC(O)C1(O)O | -31 |
| O=C1C(O)CCC1CO + ClCl → O=C1C(CO)CC(Cl)C1O + Cl | -123 |